Electron affinities of radicals (computed, gas phase, 298.15 K, ±2 kJ/mol)

| radical | anion | electron affinity (kJ/mol) |
| --- | --- | --- |
| COC1C[C](N(C)C)C(=O)O1 | COC1C[C-](N(C)C)C(=O)O1 | 124.3 |
| CC[CH]C(=O)CC(C)(C)C | CC[CH-]C(=O)CC(C)(C)C | 174.7 |
| COC(=O)[C]1CCC1C=O | COC(=O)[C-]1CCC1C=O | 179.6 |
| CCCC(=O)[CH]C(C)(C)C | CCCC(=O)[CH-]C(C)(C)C | 183.9 |
| COC(=O)C1CC[C]1C=O | COC(=O)C1CC[C-]1C=O | 185.6 |
| C[Si](C)(C)n1cc([O])nn1 | C[Si](C)(C)n1cc([O-])nn1 | 203.9 |
| CC(=O)CN(C)C(=O)[CH]CO | CC(=O)CN(C)C(=O)[CH-]CO | 210.2 |
| CC(=O)[CH]N(C)C(=O)CCO | CC(=O)[CH-]N(C)C(=O)CCO | 218.5 |
| [CH2]C(=O)CN(C)C(=O)CCO | [CH2-]C(=O)CN(C)C(=O)CCO | 222.9 |
| CC(=O)CN(C)C(=O)CC[O] | CC(=O)CN(C)C(=O)CC[O-] | 260.3 |
| CN(CCl)C(=O)[CH]C#N | CN(CCl)C(=O)[CH-]C#N | 289.8 |